Geometry (calculated, gas phase, Å, at the energy minimum)

**C[C@@H](Oc1nnno1)[C@@H](N)CO[C@@H]1CCC[C@H](N(C)C)C1, C13H25N5O3**

46
C[C@@H](Oc1nnno1)[C@@H](N)CO[C@@H]1CCC[C@H](N(C)C)C1 C13H25N5O3
C 1.548 0.478 -4.369
C 2.233 1.195 -3.231
O 1.687 2.547 -3.209
C 2.527 3.501 -2.921
N 3.832 3.477 -2.894
N 4.162 4.767 -2.583
N 3.167 5.505 -2.439
O 2.007 4.683 -2.663
C 2.033 0.566 -1.857
N 2.675 1.401 -0.854
C 0.571 0.427 -1.482
O 0.531 -0.193 -0.213
C -0.784 -0.355 0.304
C -1.357 0.949 0.841
C -2.722 0.713 1.481
C -2.649 -0.348 2.573
C -2.086 -1.651 2.018
N -2.141 -2.728 3.008
C -1.988 -4.038 2.405
C -1.208 -2.577 4.111
C -0.705 -1.401 1.400
H 1.828 -0.575 -4.364
H 1.846 0.912 -5.320
H 0.466 0.551 -4.281
H 3.302 1.280 -3.423
H 2.457 -0.446 -1.920
H 2.490 1.017 0.063
H 3.677 1.436 -0.989
H 0.112 1.419 -1.456
H 0.037 -0.192 -2.211
H -1.433 -0.729 -0.502
H -0.657 1.340 1.585
H -1.436 1.693 0.047
H -3.105 1.649 1.889
H -3.433 0.393 0.713
H -2.009 0.019 3.380
H -3.634 -0.540 3.000
H -2.757 -1.970 1.212
H -0.979 -4.222 2.006
H -2.192 -4.803 3.153
H -2.705 -4.155 1.594
H -1.328 -1.605 4.583
H -1.425 -3.340 4.858
H -0.157 -2.693 3.810
H -0.286 -2.318 0.984
H -0.012 -1.038 2.163

Rotational constants (GHz): 0.705, 0.107, 0.102

**C[C@@H](Oc1nnno1)[C@@H](N)CO[C@H]1CCC[C@@H](N(C)C)C1, C13H25N5O3**

46
C[C@@H](Oc1nnno1)[C@@H](N)CO[C@H]1CCC[C@@H](N(C)C)C1 C13H25N5O3
C 3.044 -2.805 1.698
C 1.890 -2.161 0.973
O 2.422 -1.251 -0.048
C 2.761 -0.065 0.362
N 2.681 0.456 1.557
N 3.173 1.722 1.378
N 3.519 1.952 0.202
O 3.256 0.752 -0.549
C 1.009 -3.145 0.210
N 0.422 -4.052 1.191
C -0.031 -2.421 -0.632
O -0.885 -1.727 0.255
C -1.586 -0.642 -0.347
C -2.840 -0.393 0.465
C -3.614 0.797 -0.093
C -2.744 2.048 -0.145
C -1.489 1.799 -0.975
N -0.708 3.022 -1.153
C 0.273 2.898 -2.216
C -0.067 3.504 0.060
C -0.714 0.606 -0.397
H 3.670 -3.355 0.995
H 3.645 -2.050 2.201
H 2.656 -3.500 2.437
H 1.275 -1.566 1.647
H 1.652 -3.724 -0.458
H 0.085 -4.888 0.734
H -0.384 -3.601 1.608
H -0.607 -3.154 -1.211
H 0.453 -1.736 -1.331
H -1.874 -0.930 -1.367
H -2.542 -0.193 1.498
H -3.452 -1.295 0.470
H -4.502 0.979 0.513
H -3.966 0.559 -1.102
H -2.464 2.325 0.875
H -3.289 2.889 -0.573
H -1.822 1.521 -1.982
H -0.216 2.553 -3.126
H 0.711 3.876 -2.413
H 1.096 2.209 -1.979
H -0.798 3.631 0.854
H 0.379 4.477 -0.143
H 0.732 2.843 0.425
H 0.182 0.412 -0.992
H -0.392 0.825 0.626

Rotational constants (GHz): 0.359, 0.266, 0.172

**C[C@@H](Oc1nnno1)[C@H](N)CO[C@H]1CCC[C@@H](N(C)C)C1, C13H25N5O3**

46
C[C@@H](Oc1nnno1)[C@H](N)CO[C@H]1CCC[C@@H](N(C)C)C1 C13H25N5O3
C -2.467 -2.245 -0.308
C -2.955 -1.593 -1.577
O -4.096 -0.761 -1.170
C -5.003 -0.559 -2.082
N -5.058 -1.013 -3.306
N -6.230 -0.487 -3.781
N -6.827 0.216 -2.942
O -6.024 0.205 -1.745
C -1.960 -0.710 -2.342
N -0.920 -1.468 -3.011
C -1.314 0.369 -1.493
O -0.356 -0.231 -0.644
C 0.571 0.686 -0.080
C -0.063 1.573 0.981
C 0.991 2.460 1.637
C 2.124 1.627 2.228
C 2.762 0.751 1.145
N 3.922 -0.040 1.561
C 5.093 0.784 1.792
C 3.684 -0.900 2.706
C 1.701 -0.139 0.505
H -3.230 -2.919 0.077
H -2.229 -1.498 0.444
H -1.565 -2.817 -0.512
H -3.342 -2.339 -2.271
H -2.543 -0.198 -3.112
H -1.304 -2.214 -3.573
H -0.281 -1.859 -2.332
H -2.079 0.900 -0.918
H -0.819 1.083 -2.161
H 0.966 1.321 -0.887
H -0.525 0.925 1.732
H -0.854 2.186 0.546
H 0.530 3.077 2.409
H 1.400 3.148 0.890
H 1.723 0.990 3.022
H 2.873 2.278 2.682
H 3.137 1.421 0.363
H 5.286 1.403 0.918
H 5.957 0.139 1.951
H 5.002 1.440 2.670
H 2.808 -1.523 2.540
H 4.542 -1.558 2.833
H 3.545 -0.345 3.645
H 1.269 -0.815 1.247
H 2.157 -0.748 -0.276

Rotational constants (GHz): 0.857, 0.104, 0.100

**C[C@@H](Oc1nnns1)[C@@H]1CC[C@H]2NC[C@H](B(O)O)[C@H]2C1, C11H19BN4O3S**

39
C[C@@H](Oc1nnns1)[C@@H]1CC[C@H]2NC[C@H](B(O)O)[C@H]2C1 C11H19BN4O3S
C 2.219 -1.398 2.487
C 1.114 -0.386 2.306
O 1.801 0.906 2.246
C 1.072 1.979 2.464
N -0.183 2.001 2.837
N -0.618 3.276 2.985
N 0.227 4.200 2.746
S 1.721 3.551 2.286
C 0.246 -0.553 1.065
C -0.533 -1.867 1.087
C -1.532 -1.895 -0.065
C -0.843 -1.753 -1.419
N -1.835 -1.482 -2.463
C -2.024 -0.014 -2.482
C -0.865 0.631 -1.682
B -0.130 1.877 -2.299
O 0.642 2.634 -1.466
O -0.163 2.238 -3.618
C 0.112 -0.551 -1.456
C 1.027 -0.434 -0.241
H 2.904 -1.387 1.642
H 1.797 -2.396 2.583
H 2.782 -1.175 3.391
H 0.469 -0.362 3.185
H -0.489 0.254 1.110
H 0.159 -2.710 0.993
H -1.055 -1.984 2.040
H -2.246 -1.077 0.061
H -2.113 -2.817 -0.063
H -0.319 -2.683 -1.651
H -1.449 -1.770 -3.352
H -2.077 0.317 -3.522
H -2.982 0.242 -2.031
H -1.247 0.937 -0.706
H 1.067 3.357 -1.934
H -0.737 1.685 -4.148
H 0.737 -0.663 -2.350
H 1.575 0.508 -0.277
H 1.766 -1.239 -0.290

Rotational constants (GHz): 0.427, 0.235, 0.180

**C[C@@H](Oc1nnns1)[Si](C)(C)CO, C6H13N3O2SSi**

26
C[C@@H](Oc1nnns1)[Si](C)(C)CO C6H13N3O2SSi
C 2.281 -1.191 -0.023
C 0.819 -0.886 -0.273
O 0.095 -1.848 0.579
C -1.150 -2.091 0.262
N -1.819 -1.533 -0.720
N -3.089 -2.011 -0.775
N -3.406 -2.882 0.094
S -2.102 -3.220 1.125
Si 0.296 0.933 0.100
C 1.833 1.918 0.499
C -0.890 0.952 1.535
C -0.470 1.672 -1.454
O -1.793 1.245 -1.758
H 2.504 -2.230 -0.261
H 2.549 -1.007 1.016
H 2.901 -0.552 -0.650
H 0.561 -1.136 -1.305
H 2.524 1.954 -0.344
H 1.557 2.944 0.744
H 2.370 1.506 1.354
H -0.486 0.415 2.394
H -1.849 0.510 1.268
H -1.078 1.982 1.840
H 0.204 1.507 -2.308
H -0.516 2.757 -1.323
H -1.846 0.293 -1.614

Rotational constants (GHz): 0.995, 0.442, 0.365